**Conformers, calculated (gas phase, atoms numbered as in the SMILES, hydrogens last, ±0.4 kJ/mol)**

C#CCOC(=O)[C@H](N)F

conformer: shape, energy above the lowest (kJ/mol)
1: C2-C3-O4-C5 -179°; C3-O4-C5-O6 1°; O4-C5-C7-N8 -146°; C5-C7-N8-H14 -175°, 0.0
2: C2-C3-O4-C5 79°; C3-O4-C5-O6 3°; O4-C5-C7-N8 -149°; C5-C7-N8-H14 -49°, 1.0
3: C2-C3-O4-C5 -180°; C3-O4-C5-O6 0°; O4-C5-C7-N8 51°; C5-C7-N8-H14 177°, 2.0
4: C2-C3-O4-C5 -81°; C3-O4-C5-O6 -2°; O4-C5-C7-N8 53°; C5-C7-N8-H14 176°, 3.7

C#CCOC(=O)[C@H](N)O

1: C2-C3-O4-C5 179°; C3-O4-C5-O6 -2°; O4-C5-C7-N8 -94°; C5-C7-N8-H14 178°; C5-C7-O9-H16 37°, 0.0
2: C2-C3-O4-C5 -78°; C3-O4-C5-O6 -4°; O4-C5-C7-N8 -88°; C5-C7-N8-H14 -63°; C5-C7-O9-H16 33°; hydrogen bond O9-H···O6 2.22 Å, 0.3
3: C2-C3-O4-C5 82°; C3-O4-C5-O6 -1°; O4-C5-C7-N8 -88°; C5-C7-N8-H14 -64°; C5-C7-O9-H16 33°; hydrogen bond O9-H···O6 2.22 Å, 0.4
4: C2-C3-O4-C5 -176°; C3-O4-C5-O6 -2°; O4-C5-C7-N8 -70°; C5-C7-N8-H14 65°; C5-C7-O9-H16 35°, 6.0
5: C2-C3-O4-C5 -177°; C3-O4-C5-O6 -1°; O4-C5-C7-N8 -70°; C5-C7-N8-H14 64°; C5-C7-O9-H16 13°; hydrogen bond O9-H···O6 2.08 Å, 9.0

C=C[C@H](N)C(=O)OC

1: C1-C2-C3-N4 -5°; C2-C3-N4-H13 175°; C2-C3-C5-O6 114°; C3-C5-O7-C8 178°, 0.0
2: C1-C2-C3-N4 9°; C2-C3-N4-H13 41°; C2-C3-C5-O6 102°; C3-C5-O7-C8 176°, 3.2
3: C1-C2-C3-N4 4°; C2-C3-N4-H13 -153°; C2-C3-C5-O6 137°; C3-C5-O7-C8 -178°, 4.0
4: C1-C2-C3-N4 -134°; C2-C3-N4-H13 -70°; C2-C3-C5-O6 93°; C3-C5-O7-C8 176°, 5.5
5: C1-C2-C3-N4 3°; C2-C3-N4-H13 54°; C2-C3-C5-O6 -78°; C3-C5-O7-C8 -176°, 7.7